**Vibrations, calculated (gas phase, harmonic)**

**C[C@]1(Cl)CCCO[C@@H]1C(F)F, C7H11ClF2O**

Vibrational wavenumbers, cm⁻¹: 66, 108, 157, 173, 218, 250, 255, 304, 331, 340, 370, 399, 430, 502, 544, 583, 720, 753, 849, 880, 891, 914, 966, 989, 1041, 1064, 1080, 1111, 1125, 1143, 1195, 1203, 1212, 1241, 1294, 1323, 1351, 1359, 1380, 1384, 1408, 1419, 1422, 1449, 1484, 1492, 1502, 1509, 1514, 2994, 2995, 3044, 3052, 3057, 3096, 3106, 3120, 3124, 3137, 3154
Zero-point energy: 112.3 kcal/mol
Entropy at 298.15 K (vibrations below 60 cm^-1 counted as 60): 421.5 J/(mol K)
Rotational constants (GHz): 1.108, 0.911, 0.644

**O=C1C[C@H](Br)CN1C(F)(F)F, C5H5BrF3NO**

Vibrational wavenumbers, cm⁻¹: 30, 51, 83, 139, 187, 290, 295, 366, 398, 427, 525, 538, 591, 605, 625, 698, 745, 806, 913, 964, 984, 1024, 1073, 1150, 1178, 1215, 1222, 1231, 1260, 1282, 1319, 1329, 1350, 1418, 1459, 1526, 1829, 3024, 3053, 3156, 3157, 3159
Zero-point energy: 66.7 kcal/mol
Entropy at 298.15 K (vibrations below 60 cm^-1 counted as 60): 424.2 J/(mol K)
Rotational constants (GHz): 1.501, 0.468, 0.422